Electron affinities of radicals (computed, gas phase, 298.15 K, ±2 kJ/mol):

radical,anion,electron affinity (kJ/mol)
c1cnc2c3c(ccc2c1)CC[N]3,c1cnc2c3c(ccc2c1)CC[N-]3,152.4